Isomers, calculated (isolated molecules, 298.15 K):

**C14H16O (±0.7 kcal/mol)**

isomer	enthalpy above the lowest of these (kcal/mol)
CC(=O)C[C@@H]1C=C(Cc2ccccc2)C1	0.0
Cc1ccc([C@@H]2CCC=C2[C@@H]2CO2)cc1	3.4
C1=C(C2CCC2)C[C@@H]1Oc1ccccc1	27.9
COc1ccc(C2=C[C@@H](C3CC3)C2)cc1	28.8

**C15H21N3O4S (±1 kcal/mol)**

isomer	enthalpy above the lowest of these (kcal/mol)
C=C[C@@H](C)O[C@@H](OC(=O)c1cc(SC)nc(C(C)C)n1)C(N)=O	0.0
COC(=O)[C@@H]1NCN[C@H]2[C@@H]1SCC[C@@H]2Oc1cc(O)ccc1N	6.5
O=C(CN1CCCC1)c1oncc1O[C@@]12CCOC[C@@H]1SCN2	72.3

**C9H18O2Si (±0.2 kcal/mol)**

isomer	enthalpy above the lowest of these (kcal/mol)
COC(=O)[C@@H]1CC[C@H]1[Si](C)(C)C	0.0
COC(=O)[C@@H]1CC[C@@H]1[Si](C)(C)C	1.2

**C11H20S (±0.5 kcal/mol)**

isomer	enthalpy above the lowest of these (kcal/mol)
CS[C@@H]1CCC=C[C@H]1C(C)(C)C	0.0
CC[C@@H]1CC[C@@H](S)C[C@H]1C1CC1	4.4
C=C[C@@H](S)C[C@H](C=C)C(C)(C)C	17.8
C=C[C@@H](C[C@H](C=C)C(C)C)SC	19.4